**Geometry, calculated (isolated molecules, Å, at the energy minimum)**

C[Si](C)(C)C[C@H](Br)C(F)F, C6H13BrF2Si:

23
C[Si](C)(C)C[C@H](Br)C(F)F
F -3.136 -1.627 0.960
Si 0.758 0.726 0.087
H -1.574 0.356 0.727
H 2.574 1.483 -1.396
Br -0.224 -2.245 -1.752
C -1.109 -1.485 -0.186
H 1.246 -0.616 2.123
H 1.533 2.859 1.078
H 1.018 1.601 -2.214
C -0.985 0.023 -0.135
H 1.892 -1.404 0.677
C 1.742 -0.440 1.166
H 2.727 -0.023 1.379
H -0.059 3.052 0.349
H 0.101 2.267 1.919
H -0.622 -1.962 0.662
C 1.618 0.979 -1.549
H -2.627 -3.055 -0.335
C 0.564 2.377 0.938
F -3.244 -1.379 -1.206
H -1.459 0.456 -1.019
H 1.809 0.034 -2.055
C -2.543 -1.976 -0.216

Rotational constants (GHz): 0.945, 0.547, 0.413

COC(=O)C1COCOC1, C6H10O4:

20
COC(=O)C1COCOC1
H -0.624 1.890 0.426
H -3.103 -0.649 2.320
H 3.144 1.321 -1.314
O 1.865 -0.829 -0.550
C 0.967 -0.064 -0.796
C 2.422 1.196 -2.116
C -0.434 -0.169 -0.259
H -1.341 -0.747 2.680
H 0.063 -1.761 1.105
H 0.090 0.773 1.613
H 2.702 0.336 -2.718
O 1.106 1.017 -1.578
H 2.366 2.090 -2.726
C -0.694 -1.543 0.345
O -1.990 -1.567 0.922
C -2.104 -0.581 1.905
O -1.960 0.713 1.386
C -0.671 0.882 0.829
H -0.664 -2.327 -0.406
H -1.140 0.020 -1.067

Rotational constants (GHz): 3.277, 0.778, 0.678

Cc1cnncc1S[C@H]1C[C@H]2c3ocnc3N[C@H]2CCN1, C14H17N5OS:

38
Cc1cnncc1S[C@H]1C[C@H]2c3ocnc3N[C@H]2CCN1
H 2.144 -6.266 -0.817
H 1.166 0.142 1.949
C 0.076 -0.216 -1.877
H -0.783 -0.711 -1.423
H 0.909 -2.068 1.504
O 2.189 -4.299 -0.159
N -0.119 3.933 2.819
N -1.172 4.692 2.518
C -0.149 2.638 2.529
C -1.219 1.990 1.899
C 0.577 0.006 1.045
H 2.618 -1.213 -0.183
C -2.329 2.772 1.600
C 1.920 -5.251 -1.093
H 1.157 -2.306 -3.678
N 0.847 -2.384 -2.720
C 0.368 1.099 -1.171
C 0.650 -1.476 0.626
H -4.059 1.510 1.597
H 1.330 1.797 0.488
N 1.111 0.905 0.068
H -0.582 1.623 -1.004
C -2.227 4.122 1.944
H 2.115 -0.711 -2.353
C 1.243 -1.188 -1.900
C -3.556 2.225 0.945
H -0.320 -1.841 0.284
C 1.863 -3.142 -0.814
H -0.215 0.000 -2.906
H 0.987 1.734 -1.806
H -3.047 4.796 1.732
H 0.735 2.092 2.831
N 1.439 -4.828 -2.222
H -3.294 1.691 0.031
C 1.399 -3.463 -2.025
H -4.255 3.023 0.706
S -1.208 0.281 1.506
C 1.692 -1.710 -0.468

Rotational constants (GHz): 0.853, 0.133, 0.130